## Calculated bond lengths and angles (gas phase, atoms numbered as in the SMILES, hydrogens last)

### FC(F)/C=C\[C@@]12CCCCC[C@H]1CC2

bond,length (Å)
F1-C2,1.364
C2-F3,1.365
C2-C4,1.486
C4=C5,1.335
C5-C6,1.510
C6-C7,1.525
C7-C8,1.529
C8-C9,1.535
C9-C10,1.535
C10-C11,1.540
C11-C12,1.514
C12-C13,1.539
C13-C14,1.544
C12-C6,1.553
C14-C6,1.562
C2-H15,1.086
C4-H16,1.083
C5-H17,1.084
C7-H18,1.093
C7-H19,1.094
C8-H20,1.092
C8-H21,1.094
C9-H22,1.094
C9-H23,1.091
C10-H24,1.093
C10-H25,1.091
C11-H26,1.092
C11-H27,1.093
C12-H28,1.093
C13-H29,1.091
C13-H30,1.088
C14-H31,1.088
C14-H32,1.090

angle,value (degrees)
F1-C2-F3,106.3
F1-C2-C4,109.8
F3-C2-C4,110.0
C2-C4-C5,124.9
C4-C5-C6,126.3
C5-C6-C7,112.3
C5-C6-C12,112.7
C5-C6-C14,111.1
C7-C6-C12,112.9
C7-C6-C14,119.1
C12-C6-C14,86.5
C6-C7-C8,113.3
C7-C8-C9,116.4
C8-C9-C10,115.0

### N[C@@H]1OCCN1/C(F)=N/OCC(F)(F)F

bond,length (Å)
N1-C2,1.426
C2-O3,1.419
O3-C4,1.421
C4-C5,1.515
C5-N6,1.458
N6-C7,1.361
C7-F8,1.319
C7=N9,1.275
N9-O10,1.414
O10-C11,1.401
C11-C12,1.516
C12-F13,1.341
C12-F14,1.332
C12-F15,1.333
N6-C2,1.468
N1-H16,1.011
N1-H17,1.011
C2-H18,1.089
C4-H19,1.094
C4-H20,1.085
C5-H21,1.092
C5-H22,1.087
C11-H23,1.088
C11-H24,1.089

angle,value (degrees)
N1-C2-O3,116.0
N1-C2-N6,109.4
O3-C2-N6,103.7
C2-O3-C4,107.6
O3-C4-C5,103.2
C4-C5-N6,100.0
C5-N6-C7,117.9
C5-N6-C2,110.0
C7-N6-C2,119.7
N6-C7-F8,114.1
N6-C7-N9,122.2
F8-C7-N9,123.8
C7-N9-O10,110.2
N9-O10-C11,108.0

### N[C@@H]1OCCN1/C(F)=N\OCC(F)(F)F

bond,length (Å)
N1-C2,1.441
C2-O3,1.399
O3-C4,1.425
C4-C5,1.523
C5-N6,1.467
N6-C7,1.349
C7-F8,1.329
C7=N9,1.279
N9-O10,1.420
O10-C11,1.404
C11-C12,1.508
C12-F13,1.337
C12-F14,1.335
C12-F15,1.334
N6-C2,1.470
N1-H16,1.012
N1-H17,1.013
C2-H18,1.088
C4-H19,1.089
C4-H20,1.085
C5-H21,1.087
C5-H22,1.088
C11-H23,1.090
C11-H24,1.090

angle,value (degrees)
N1-C2-O3,109.6
N1-C2-N6,109.4
O3-C2-N6,103.8
C2-O3-C4,105.4
O3-C4-C5,103.3
C4-C5-N6,100.9
C5-N6-C7,121.0
C5-N6-C2,108.9
C7-N6-C2,123.7
N6-C7-F8,113.4
N6-C7-N9,132.4
F8-C7-N9,114.2
C7-N9-O10,109.4
N9-O10-C11,106.6

### C1CC[C@@H]2COCN[C@H]2NC1

bond,length (Å)
C1-C2,1.528
C2-C3,1.527
C3-C4,1.524
C4-C5,1.526
C5-O6,1.416
O6-C7,1.416
C7-N8,1.438
N8-C9,1.462
C9-N10,1.453
N10-C11,1.462
C11-C1,1.526
C9-C4,1.532
C1-H12,1.093
C1-H13,1.091
C2-H14,1.092
C2-H15,1.091
C3-H16,1.093
C3-H17,1.096
C4-H18,1.094
C5-H19,1.089
C5-H20,1.100
C7-H21,1.096
C7-H22,1.086
N8-H23,1.016
C9-H24,1.102
N10-H25,1.013
C11-H26,1.091
C11-H27,1.098

angle,value (degrees)
C2-C1-C11,114.9
C1-C2-C3,112.1
C2-C3-C4,115.9
C3-C4-C5,109.3
C3-C4-C9,115.7
C5-C4-C9,108.7
C4-C5-O6,112.4
C5-O6-C7,110.0
O6-C7-N8,113.8
C7-N8-C9,111.7
N8-C9-N10,106.7
N8-C9-C4,110.4
N10-C9-C4,111.2
C9-N10-C11,116.2

### COc1cnc(C#Cc2ncnnc2OC)cn1

bond,length (Å)
C1-O2,1.430
O2-C3,1.335
C3:C4,1.412
C4:N5,1.314
N5:C6,1.354
C6-C7,1.426
C7#C8,1.210
C8-C9,1.422
C9:N10,1.320
N10:C11,1.346
C11:N12,1.318
N12:N13,1.345
N13:C14,1.313
C14-O15,1.330
O15-C16,1.432
C6:C17,1.387
C17:N18,1.340
N18:C3,1.317
C14:C9,1.423
C1-H19,1.087
C1-H20,1.084
C1-H21,1.087
C4-H22,1.081
C11-H23,1.080
C16-H24,1.087
C16-H25,1.083
C16-H26,1.087
C17-H27,1.081

angle,value (degrees)
C1-O2-C3,116.1
O2-C3-C4,116.9
O2-C3-N18,120.7
C4-C3-N18,122.4
C3-C4-N5,121.5
C4-N5-C6,116.5
N5-C6-C7,118.6
N5-C6-C17,121.2
C7-C6-C17,120.1
C6-C7-C8,176.3
C7-C8-C9,179.1
C8-C9-N10,119.9
C8-C9-C14,121.0
N10-C9-C14,119.1

### C=C[C@@H](CO)c1nccc2ccccc12

bond,length (Å)
C1=C2,1.332
C2-C3,1.504
C3-C4,1.535
C4-O5,1.409
C3-C6,1.518
C6:N7,1.318
N7:C8,1.360
C8:C9,1.364
C9:C10,1.414
C10:C11,1.416
C11:C12,1.370
C12:C13,1.412
C13:C14,1.372
C14:C15,1.417
C15:C6,1.432
C15:C10,1.416
C1-H16,1.080
C1-H17,1.083
C2-H18,1.083
C3-H19,1.093
C4-H20,1.095
C4-H21,1.089
O5-H22,0.967
C8-H23,1.081
C9-H24,1.081
C11-H25,1.082
C12-H26,1.081
C13-H27,1.081
C14-H28,1.079

angle,value (degrees)
C1-C2-C3,124.3
C2-C3-C4,110.8
C2-C3-C6,110.4
C4-C3-C6,111.8
C3-C4-O5,113.5
C3-C6-N7,116.9
C3-C6-C15,121.0
N7-C6-C15,122.1
C6-N7-C8,119.3
N7-C8-C9,123.4
C8-C9-C10,119.0
C9-C10-C11,122.2
C9-C10-C15,118.2
C11-C10-C15,119.6